Electron affinities of radicals, calculated (gas phase, 298.15 K, machine-learned potential, ±3 kJ/mol)

radical: anion | electron affinity (kJ/mol)
[NH]C(=O)c1ncccc1-c1ccccc1: [NH-]C(=O)c1ncccc1-c1ccccc1 | 300.4